Calculated positions (Å), a relaxed molecule. Atoms in no particular order

atom	x (Å)	y (Å)	z (Å)
H1	-2.980	0.343	0.646
H2	-1.352	-2.037	-0.380
O3	1.308	0.825	-1.596
H4	-3.212	-1.445	1.054
H5	-0.879	-0.236	-2.119
H6	1.023	-1.025	-0.729
C7	0.847	0.505	0.755
H8	2.483	0.804	2.221
H9	0.286	-0.095	1.478
H10	-1.239	1.003	-0.922
C11	-0.833	-0.003	-1.053
C12	-2.661	-0.684	0.519
H13	2.247	0.750	-1.398
C14	0.636	-0.002	-0.663
O15	3.210	0.245	0.440
H16	0.467	1.528	0.846
C17	-1.639	-0.995	-0.276
C18	2.286	0.518	1.173

SMILES: C=CC[C@@H](O)CC=O